Isomers (computed, gas phase, 298.15 K)

**C9H9N (±0.02 eV)**

isomer: ΔH relative to the lowest isomer listed (eV)
CC#CCC=C=CCC#N: 3.804
C#CN(C)c1ccccc1: 2.459
C=C=CCc1ccncc1: 2.071
N#CCC1C=CC=CC=C1: 1.707
Cc1cccc(C#N)c1C: 0.149
Nc1ccc(C2C=C2)cc1: 2.738
CCc1ccccc1C#N: 0.258
Cc1ccc2cc[nH]c2c1: 0.000

**C16H23FN2OS (±0.013 eV)**

F[C@@H]1C[C@H](S[C@@]23CCCCC[C@@H]2CNCC3)c2ocnc21: 0.000
F[C@@H]1C[C@@H](S[C@]23CCCCC[C@@H]2CNCC3)c2ocnc21: 0.011
F[C@@H]1C[C@@H](S[C@]23CCCCC[C@H]2CNCC3)c2ocnc21: 0.136
F[C@@H]1C[C@H](S[C@@]23CCCCC[C@H]2CNCC3)c2ocnc21: 0.013

**C7H12O2 (±0.008 eV)**

CC[C@@H]1C[C@@H](C)OC1=O: 0.028
CC[C@@H]1C[C@H](C)OC1=O: 0.000

**C14H15N (±0.03 eV)**

NCc1ccccc1Cc1ccccc1: 0.388
CN(C)c1cccc(-c2ccccc2)c1: 0.683
CN(C)c1ccc(-c2ccccc2)cc1: 0.686
CCc1ccc(-c2ccc(N)cc2)cc1: 0.000
CC(C)c1cncc(-c2ccccc2)c1: 0.262
CCc1ccc2ccc(C3CC3)nc2c1: 0.757
CN(C)c1ccccc1-c1ccccc1: 0.769
NCc1cccc(Cc2ccccc2)c1: 0.409
CC(C)c1ccc(-c2ccncc2)cc1: 0.256
Cc1ccc(-c2ccc(CN)cc2)cc1: 0.226
CCc1ccncc1Cc1ccccc1: 0.334
CCc1cncc(Cc2ccccc2)c1: 0.383

**C8H13NO2S (±0.01 eV)**

O=C[C@@H]1NCC[C@H]2SCC[C@H]2O1: 0.089
O=C[C@@H]1NCC[C@@H]2SCC[C@H]2O1: 0.000
O=C[C@@H]1NCC[C@@H]2SCC[C@@H]2O1: 0.076
O=C[C@@H]1NCC[C@H]2SCC[C@@H]2O1: 0.094

**C15H18O (±0.03 eV)**

C=CC/C=C/[C@@H](Cc1ccccc1)OC=C: 0.173
C=CC[C@@H](/C=C/c1ccc(C)cc1)OC=C: 0.000

**C18H26ClN3S (±0.014 eV)**

C[C@@H](c1ccccc1)[C@@]1(Cl)CCN[C@@H]1CN[C@@]12CS[C@@H]1CCN2: 0.000
C[C@@H](c1ccccc1)[C@@]1(Cl)CCN[C@@H]1CN[C@]12CS[C@H]1CCN2: 0.048

**C14H12N2O (±0.012 eV)**

C/N=C(/Cc1ccc(C#N)cc1)c1ccco1: 0.000
C/N=C(\Cc1ccc(C#N)cc1)c1ccco1: 0.029